Distorted molecules: calculated positions (Å), displacements from the relaxed shape (Å), forces (eV/Å, ±0.009) and work on the way back, half of force times distance (eV); atoms in the order of the SMILES, hydrogens last

## C=CC[C@@H](Cl)C(F)F

C1: at (-1.876, -1.142, -0.311); moved by (0.100, -0.146, 0.014); force (-5.592, 1.778, 0.747); work (0.404)
C2: at (-0.647, -1.059, -0.601); moved by (0.030, 0.019, 0.012); force (0.151, -1.398, -3.414); work (0.032)
C3: at (0.365, -0.937, 0.282); moved by (-0.043, -0.045, -0.123); force (3.074, 3.926, 7.537); work (0.618)
C4: at (1.337, 0.349, 0.111); moved by (0.076, 0.000, -0.066); force (-2.585, -1.622, 4.180); work (0.236)
Cl5: at (2.130, 0.236, -1.369); moved by (0.008, -0.021, 0.016); force (1.085, 0.253, -1.335); work (0.009)
C6: at (0.498, 1.569, 0.233); moved by (0.052, -0.055, 0.054); force (-3.254, 0.598, -2.376); work (0.165)
F7: at (1.287, 2.605, 0.179); moved by (0.028, -0.098, 0.049); force (1.420, 2.025, -0.461); work (0.091)
F8: at (-0.246, 1.792, 1.367); moved by (-0.010, 0.098, 0.013); force (0.543, -1.354, 0.092); work (0.068)
H9: at (-2.595, -1.169, -1.144); moved by (0.135, -0.028, -0.060); force (0.127, -0.455, 0.635); work (0.004)
H10: at (-2.264, -0.746, 0.645); moved by (0.050, 0.039, -0.036); force (0.192, -0.835, -0.335); work (0.005)
H11: at (-0.423, -1.321, -1.587); moved by (-0.058, -0.034, 0.042); force (0.712, -0.094, -1.593); work (0.053)
H12: at (1.064, -1.669, 0.364); moved by (-0.013, 0.085, -0.038); force (1.726, -2.695, -0.409); work (0.118)
H13: at (-0.046, -0.926, 1.474); moved by (-0.016, -0.113, 0.074); force (0.848, 0.378, -3.109); work (0.143)
H14: at (1.946, 0.446, 1.050); moved by (-0.078, 0.007, 0.103); force (0.336, -0.684, -1.226); work (0.079)
H15: at (-0.282, 1.588, -0.618); moved by (-0.014, -0.095, 0.021); force (1.220, 0.179, 1.068); work (0.006)

Sum of the work: 2.031 eV. Energy above the relaxed shape: 2.018 eV

## COC(=O)[C@@H]1[C@H]2[C@H](Br)[C@@H]12

C1: at (1.667, -1.035, 2.361); moved by (0.090, 0.046, -0.131); force (-0.572, -2.063, 13.761); work (0.975)
O2: at (0.937, -1.206, 1.436); moved by (0.126, 0.033, 0.146); force (-8.797, -1.768, -13.518); work (1.570)
C3: at (0.507, -0.105, 0.674); moved by (0.051, -0.019, -0.037); force (-6.478, -20.820, -5.007); work (-0.125)
O4: at (0.676, 0.872, 0.960); moved by (-0.065, -0.132, -0.179); force (5.470, 23.238, 7.278); work (2.363)
C5: at (-0.468, -0.356, -0.501); moved by (-0.132, -0.024, 0.028); force (3.425, -7.608, 1.977); work (0.107)
C6: at (-0.009, 0.557, -1.470); moved by (0.133, -0.121, 0.145); force (3.928, -0.230, -6.395); work (0.189)
C7: at (-1.497, 0.654, -2.162); moved by (-0.044, 0.158, 0.123); force (-2.510, -7.717, -19.700); work (1.766)
Br8: at (-2.003, 1.874, -3.477); moved by (0.096, -0.101, -0.168); force (0.048, 0.724, 0.345); work (0.063)
C9: at (-1.227, 0.695, -1.018); moved by (0.168, 0.009, -0.203); force (-7.995, 6.224, 25.121); work (3.193)
H10: at (1.020, -0.566, 3.302); moved by (0.014, -0.042, 0.073); force (1.921, -0.523, -1.572); work (0.033)
H11: at (1.862, -2.056, 2.695); moved by (0.084, 0.031, -0.146); force (0.638, 0.043, 0.832); work (0.033)
H12: at (2.505, -0.609, 2.269); moved by (0.002, -0.056, -0.012); force (6.341, 3.910, -0.961); work (0.097)
H13: at (-0.564, -1.547, -0.638); moved by (-0.065, -0.172, 0.138); force (-0.239, 2.732, -0.573); work (0.267)
H14: at (0.404, 1.466, -1.599); moved by (-0.210, 0.034, 0.132); force (3.195, 2.030, -0.029); work (0.303)
H15: at (-1.651, -0.549, -2.668); moved by (0.097, -0.107, 0.069); force (-0.118, 3.544, 1.211); work (0.154)
H16: at (-1.763, 1.449, -0.075); moved by (0.049, 0.002, 0.107); force (1.743, -1.715, -2.773); work (0.107)

Sum of the work: 11.095 eV. Energy above the relaxed shape: 10.445 eV

## C=C(C)C/C(=N\C)c1ccc(C(F)(F)F)cc1

C1: at (-0.572, -0.052, -2.704); moved by (0.000, 0.000, 0.000); force (-0.004, -0.010, 0.009); work (0.000)
C2: at (-0.740, 1.163, -2.180); moved by (0.000, 0.000, 0.000); force (-0.011, 0.010, -0.013); work (0.000)
C3: at (-1.718, 2.153, -2.740); moved by (0.000, 0.000, 0.000); force (0.006, -0.030, 0.000); work (0.000)
C4: at (0.037, 1.661, -0.985); moved by (0.000, 0.000, 0.000); force (-0.038, -0.021, 0.041); work (0.000)
C5: at (0.980, 0.656, -0.370); moved by (0.000, 0.000, 0.000); force (0.225, -0.099, 0.094); work (0.000)
N6: at (2.200, 0.500, -0.715); moved by (0.000, 0.000, 0.000); force (-0.047, 0.010, 0.013); work (0.000)
C7: at (2.734, 1.329, -1.783); moved by (0.000, 0.000, 0.000); force (0.022, -0.016, -0.023); work (0.000)
C8: at (0.457, -0.225, 0.710); moved by (0.000, 0.000, 0.000); force (-1.984, 0.597, -0.719); work (0.000)
C9: at (-0.912, -0.403, 0.899); moved by (0.000, 0.000, 0.000); force (-0.371, 0.208, -0.258); work (0.000)
C10: at (-1.389, -1.245, 1.899); moved by (0.000, 0.000, 0.000); force (-0.016, -0.023, 0.021); work (0.000)
C11: at (-0.491, -1.909, 2.721); moved by (0.000, 0.000, 0.000); force (-0.274, -0.246, 0.310); work (0.000)
C12: at (-0.983, -2.780, 3.837); moved by (0.000, 0.000, 0.000); force (-0.060, 0.012, -0.020); work (0.000)
F13: at (-0.251, -3.895, 3.956); moved by (0.000, 0.000, 0.000); force (0.004, 0.012, -0.002); work (0.000)
F14: at (-0.917, -2.150, 5.021); moved by (0.000, 0.000, 0.000); force (0.006, -0.006, -0.003); work (0.000)
F15: at (-2.254, -3.154, 3.665); moved by (0.000, 0.000, 0.000); force (-0.025, -0.024, 0.022); work (0.000)
C16: at (0.881, -1.739, 2.546); moved by (0.000, 0.000, 0.000); force (-1.595, -1.285, 1.524); work (0.000)
C17: at (1.245, -0.921, 1.560); moved by (-0.105, -0.014, 0.016); force (6.593, 1.100, -1.260); work (0.364)
H18: at (0.136, -0.758, -2.290); moved by (0.000, 0.000, 0.000); force (0.000, 0.002, -0.010); work (0.000)
H19: at (-1.148, -0.367, -3.563); moved by (0.000, 0.000, 0.000); force (0.008, 0.006, 0.005); work (0.000)
H20: at (-2.239, 1.751, -3.606); moved by (0.000, 0.000, 0.000); force (0.002, -0.001, 0.003); work (0.000)
H21: at (-1.208, 3.071, -3.037); moved by (0.000, 0.000, 0.000); force (0.009, 0.015, -0.006); work (0.000)
H22: at (-2.458, 2.431, -1.988); moved by (0.000, 0.000, 0.000); force (-0.009, 0.004, 0.006); work (0.000)
H23: at (-0.671, 2.008, -0.228); moved by (0.000, 0.000, 0.000); force (-0.003, -0.001, 0.001); work (0.000)
H24: at (0.602, 2.546, -1.286); moved by (0.000, 0.000, 0.000); force (0.017, -0.001, 0.000); work (0.000)
H25: at (2.071, 1.374, -2.650); moved by (0.000, 0.000, 0.000); force (-0.004, 0.000, -0.002); work (0.000)
H26: at (2.907, 2.347, -1.428); moved by (0.000, 0.000, 0.000); force (0.001, 0.003, 0.014); work (0.000)
H27: at (3.689, 0.920, -2.098); moved by (0.000, 0.000, 0.000); force (-0.006, 0.001, 0.008); work (0.000)
H28: at (-1.621, 0.092, 0.251); moved by (0.000, 0.000, 0.000); force (-0.052, -0.023, 0.021); work (0.000)
H29: at (-2.451, -1.389, 2.029); moved by (0.000, 0.000, 0.000); force (0.021, 0.005, 0.001); work (0.000)
H30: at (1.575, -2.261, 3.189); moved by (0.000, 0.000, 0.000); force (0.092, 0.114, -0.138); work (0.000)
H31: at (2.409, -0.771, 1.384); moved by (0.000, 0.000, 0.000); force (-2.506, -0.313, 0.360); work (0.000)

Sum of the work: 0.364 eV. Energy above the relaxed shape: 0.382 eV